# Conformers of CO[C@@]1(F)NCC[C@]1(Oc1cc[nH]c1)S(N)(=O)=O (computed, isolated molecules, atoms numbered as in the SMILES, hydrogens last, ±0.1 kcal/mol)

conformer,shape,relative energy (kcal/mol)
1,C1-O2-C3-F4 -66°; C7-C8-O9-C10 -12°; C8-O9-C10-C11 105°; C7-C8-S15-N16 177°; C8-S15-N16-H31 64°; hydrogen bond N5-H···O17 2.28 Å,0.00
2,C1-O2-C3-F4 -68°; C7-C8-O9-C10 -177°; C8-O9-C10-C11 109°; C7-C8-S15-N16 -174°; C8-S15-N16-H31 61°; hydrogen bond N5-H···O17 2.29 Å,0.83
3,C1-O2-C3-F4 54°; C7-C8-O9-C10 -24°; C8-O9-C10-C11 111°; C7-C8-S15-N16 -54°; C8-S15-N16-H31 -90°,3.40
4,C1-O2-C3-F4 49°; C7-C8-O9-C10 35°; C8-O9-C10-C11 -94°; C7-C8-S15-N16 66°; C8-S15-N16-H31 -140°,5.07
5,C1-O2-C3-F4 50°; C7-C8-O9-C10 35°; C8-O9-C10-C11 -103°; C7-C8-S15-N16 68°; C8-S15-N16-H31 -138°,6.64